Computed conformers of Cn1nncc1NC(=O)N[C@]1(C#N)COc2ccccc21 (gas phase, atoms numbered as in the SMILES, hydrogens last, ±0.1 kcal/mol)

| conformer | shape | ΔE (kcal/mol) |
| --- | --- | --- |
| 1 | C5-C6-N7-C8 -107°; C6-N7-C8-O9 -158°; N7-C8-N10-C11 -165°; C8-N10-C11-C12 58° | 0.00 |
| 2 | C5-C6-N7-C8 103°; C6-N7-C8-O9 178°; N7-C8-N10-C11 -174°; C8-N10-C11-C12 59° | 0.10 |
| 3 | C5-C6-N7-C8 94°; C6-N7-C8-O9 -174°; N7-C8-N10-C11 -170°; C8-N10-C11-C12 63° | 1.24 |
| 4 | C5-C6-N7-C8 -116°; C6-N7-C8-O9 -11°; N7-C8-N10-C11 176°; C8-N10-C11-C12 66° | 2.15 |
| 5 | C5-C6-N7-C8 -5°; C6-N7-C8-O9 2°; N7-C8-N10-C11 -38°; C8-N10-C11-C12 74° | 4.37 |